Enthalpies of isomers of C2H5NO2S (computed, gas phase, 298.15 K, machine-learned potential, ±1.2 kJ/mol):

| isomer | relative enthalpy (kJ/mol) |
| --- | --- |
| CS(=O)(=O)C=N | 146.6 |
| NC(=O)[C@@H](O)S | 0.0 |
| C[S@@](=O)/C=N\O | 304.5 |